Computed conformers of N#CCc1ccc(C(=O)O)cc1 (isolated molecules, atoms numbered as in the SMILES, hydrogens last, machine-learned potential, ±0.004 eV):

conformer: shape, relative energy (eV)
1: C2-C3-C4-C5 -180°; C6-C7-C8-O9 1°; C7-C8-O10-H17 -180°, 0.000
2: C2-C3-C4-C5 -173°; C6-C7-C8-O9 18°; C7-C8-O10-H17 7°, 0.270
3: C2-C3-C4-C5 92°; C6-C7-C8-O9 -19°; C7-C8-O10-H17 -7°, 0.315